Proton affinities of O=CCF (calculated, gas phase, 298.15 K, machine-learned potential, ±0.4 kcal/mol):

ion formed  atom  proton affinity (kcal/mol)
[OH+]=CCF   O     178.4